**Isomers of C5H8F2S, computed (gas phase, 298.15 K, ±0.008 eV)**

isomer: relative enthalpy (eV)
CS/C(C)=C\C(F)F: 0.000
CS/C(C)=C/C(F)F: 0.067